# Geometry of COc1ccc([C@@H]2CC[C@@H](F)C2)cc1, C12H15FO (calculated, gas phase, Å, at the energy minimum)

29
C12H15FO
H -2.78 5.10 -1.63
H -0.26 -2.60 -0.47
C 1.03 -3.44 1.02
H -0.22 1.17 1.96
H -1.46 4.88 -0.47
C -2.32 4.41 -0.94
H 2.84 -0.75 0.73
C 2.34 -2.89 0.48
H -1.13 1.20 -2.88
C -0.03 -2.45 0.59
C -1.32 2.27 -1.04
F 1.07 -3.45 2.42
H -0.95 -2.54 1.16
H 2.62 -3.40 -0.44
H 0.01 -0.72 -1.86
H 2.13 -1.16 -0.82
C -0.01 0.08 0.14
C 0.68 -1.10 0.78
C -0.41 1.17 0.90
C -0.28 0.11 -1.23
O -1.94 3.28 -1.70
H -1.35 3.09 0.96
H 0.82 -4.47 0.71
H -3.05 4.14 -0.17
C 2.10 -1.38 0.24
C -1.06 2.27 0.33
H 0.74 -0.91 1.85
H 3.13 -3.08 1.21
C -0.93 1.18 -1.82

Rotational constants (GHz): 2.343, 0.277, 0.267